Calculated geometry (isolated molecules, Å, at the energy minimum)

CC(=O)O[C@H](c1ccccc1)C(C)(C)C, C13H18O2:

33
C13H18O2
H -1.0158 -3.1215 -0.5198
C -0.9637 -2.0820 -0.1941
H -3.2956 2.2668 -0.6831
O 1.6525 1.6025 1.9191
C 0.8952 -1.6401 -1.7957
H 0.8513 -2.6727 -2.1427
C -2.2632 2.0867 -0.9482
H 2.4361 -2.1205 0.4200
O 0.2521 -0.1270 1.5642
C 0.4709 -1.5789 -0.3299
C -0.1899 0.9029 -0.5693
H -1.9787 0.6019 0.5747
C -1.6779 2.7979 -1.9901
H 1.9194 -1.2857 -1.9262
C 0.6225 -0.1298 0.1702
H -1.3017 -2.0331 0.8405
C -0.3453 2.5698 -2.3149
H 0.1224 3.1310 -3.1114
C 0.2993 0.7726 3.7273
H -2.2528 3.5314 -2.5372
H -0.7354 1.1124 3.7244
H 0.2422 -1.0407 -2.4288
H 1.3643 -3.4921 0.1241
H 1.1174 -2.4720 1.5438
C 1.4037 -2.4670 0.4936
H 0.3130 -0.2487 4.1001
C -1.5236 1.1447 -0.2420
H -1.6488 -1.5025 -0.8119
C 0.8310 0.8237 2.3259
H 0.8932 1.4202 4.3624
H 1.4364 1.4715 -1.8443
H 1.6759 0.1462 0.1025
C 0.3935 1.6318 -1.6032

Rotational constants (GHz): 0.725, 0.526, 0.388

[SiH3]C[C@H](Br)Cc1ccccc1, C9H13BrSi:

24
C9H13BrSi
C 0.0353 -1.8552 0.5874
H 1.3025 3.6058 -0.6761
C -1.0020 -1.1248 -1.4490
C 0.4999 -3.0080 -1.4770
H -1.6694 -0.4525 -1.9741
H 1.2046 4.1723 1.6625
H 0.1840 -1.7501 1.6544
H 1.0059 -3.7951 -2.0174
H 3.0184 2.8489 0.8263
C -0.3501 -2.1341 -2.1472
H 1.2027 0.7179 0.5048
H 0.6130 1.2970 2.0524
C -1.4981 0.1519 0.6598
H -0.7829 1.7241 -0.6335
Si 1.5730 3.1251 0.6950
C 0.6898 -2.8673 -0.1071
Br -1.8538 2.9068 1.2406
H -2.5298 0.2478 0.3214
H -1.5204 -0.0509 1.7315
H 1.3447 -3.5454 0.4217
C -0.7769 1.4770 0.4266
C -0.8167 -0.9724 -0.0743
H -0.5081 -2.2415 -3.2111
C 0.6344 1.5225 0.9827

Rotational constants (GHz): 1.181, 0.337, 0.291

COC(=O)c1cncc(C2CC2)c1, C10H11NO2:

24
C10H11NO2
C -0.1610 2.0149 0.8961
H -0.9876 4.4726 1.2749
C -0.9966 -0.1559 1.8812
H 2.2891 -2.8279 -2.4922
C -0.0764 -1.5332 -0.3068
H 0.1722 -3.4163 -1.3388
H -0.9065 4.2755 3.0486
C 0.1015 -0.1557 -0.2507
H 0.5930 0.3952 -1.0420
C 1.6631 -2.0125 -2.1650
H -1.3662 0.3664 2.7518
C 0.3470 -1.8122 -2.8468
C 0.3855 -2.3615 -1.4422
H -0.0143 -0.8010 -2.9631
O -0.6416 2.5661 2.0189
H -0.8855 -3.2018 0.7757
H 2.1934 -1.1369 -1.8204
C -0.4729 3.9857 2.0989
H 0.5823 4.2423 2.0618
C -0.7251 -2.1296 0.7772
N -1.1792 -1.4759 1.8477
O 0.3750 2.6478 0.0196
H 0.0735 -2.4899 -3.6404
C -0.3628 0.5440 0.8560

Rotational constants (GHz): 1.585, 0.466, 0.372

CS(=O)(=O)[C@H]1CCCc2cnc(C(F)F)cc21, C11H13F2NO2S:

30
C11H13F2NO2S
C -1.0813 -2.1636 0.9034
O 0.9370 2.0060 -2.8521
C 1.9521 1.5440 -0.0807
F -2.3094 -3.5250 -0.5638
C 1.1517 2.4309 0.8670
H -1.3345 -0.6161 -2.3251
S 0.0392 1.2847 -1.9955
C -0.0813 0.3024 1.5028
H -1.1961 0.4564 -3.7421
C -0.2677 -1.5316 -0.0232
N -1.4191 -1.6281 2.0757
F -0.6297 -4.4300 0.4843
C -0.9115 -0.4281 2.3539
H -0.0235 -2.0333 -0.9499
H -2.3082 -3.8604 1.4092
H 0.1456 -0.6505 -3.3521
C -1.6382 -3.5271 0.6214
H 0.3839 2.9621 0.3078
C 0.5088 1.6063 1.9759
H 1.8107 3.1792 1.3062
H 1.6810 -0.2176 -1.3105
H 1.2630 1.3645 2.7309
C 1.0686 0.4799 -0.7355
H 2.7326 1.0164 0.4732
H 2.4376 2.1344 -0.8555
C 0.2256 -0.2620 0.2622
H -1.1802 -0.0131 3.3185
C -0.6521 -0.0384 -2.9403
H -0.2606 2.1867 2.4857
O -1.0440 1.9710 -1.3517

Rotational constants (GHz): 0.682, 0.309, 0.242

NS(=O)(=O)CC(=O)Nc1c(O)cccc1Oc1noc(Cl)n1, C10H9ClN4O6S:

31
C10H9ClN4O6S
Cl 4.0948 -2.0123 -1.1424
N 0.7451 -0.4634 3.0568
O 1.0448 1.7445 -0.0959
H 0.2120 -0.9022 0.0121
C 3.2591 -0.7148 -0.4869
O 0.6015 -2.9221 3.4383
H -3.1307 -0.5187 -0.8371
S 0.5154 -1.9371 2.4143
H -1.8022 -1.8177 2.7620
C 0.0514 1.6093 -1.0703
O 3.6578 -0.2694 0.6929
C -1.1776 -1.9214 1.8790
H 0.8327 -0.4878 4.0614
C -2.0616 1.5675 -2.8320
C -0.0212 2.5813 -2.0449
N 2.2553 -0.0867 -1.0121
H -1.3423 -2.9113 1.4503
C -1.6096 -0.8591 0.8822
O 1.3251 -2.0237 1.2303
H 0.7305 3.3548 -2.0787
H -2.9085 1.5392 -3.5010
C -0.8920 0.5853 -0.9619
H -1.1588 3.2909 -3.7164
C 2.0052 0.8346 -0.0351
C -1.0840 2.5415 -2.9425
N 2.7809 0.7866 1.0197
O -2.9510 -0.3476 -1.7801
O -2.7691 -0.4661 0.9013
H 1.4663 0.0747 2.5838
C -1.9813 0.5902 -1.8412
N -0.6880 -0.4389 -0.0058

Rotational constants (GHz): 0.312, 0.227, 0.159

Nc1c[nH]c2cc(C3CC3)ccc12, C11H12N2:

25
C11H12N2
C -1.8749 1.4337 1.9072
H 2.0149 1.3141 -0.2493
H 2.0617 -1.6253 -3.7273
H 2.7680 -0.3835 -1.7011
H 0.7994 3.1557 1.5104
H 0.4216 -1.9094 -2.9868
C 0.1080 1.2978 0.7755
N -3.1231 1.0659 2.4409
C -1.1290 2.5469 2.1751
C 0.8584 -0.4429 -0.6837
H -0.5203 -2.0899 -0.9114
C -0.3502 -1.1331 -0.4359
C 1.8872 -1.0022 -1.5969
H -2.2326 -1.1758 0.5816
C 2.1211 -2.4896 -1.6808
H 1.4967 -3.1171 -1.0626
H -1.3499 3.3920 2.8033
H 3.1379 -2.8314 -1.7986
H -3.7353 0.6923 1.7306
C 1.4810 -1.7714 -2.8293
C 1.0905 0.7791 -0.0703
C -1.3215 -0.6207 0.4013
C -1.1031 0.6181 1.0167
H -3.5881 1.8376 2.8941
N 0.0816 2.4589 1.4975

Rotational constants (GHz): 2.283, 0.452, 0.389